# Reaction enthalpies from bond strengths, computed (gas phase, 298.15 K, bond dissociation enthalpies in kJ/mol, machine-learned potential, ±2 kJ/mol)

C=CC(OC=N)[Si](C)(C)C + C -> C=CC(C)[Si](C)(C)C + N=CO: ΔH -30.3 kJ/mol
  broken: C-O in C=CC(OC=N)[Si](C)(C)C 265.4, C-H in C 438.0
  formed: C-C in C=CC(C)[Si](C)(C)C 305.1, O-H in N=CO 428.6